Isomers (calculated, isolated molecules, 298.15 K)

**C4H10N2S (±0.7 kJ/mol)**

isomer	ΔH relative to the lowest isomer listed (kJ/mol)
NCC/C=N/CS	0
NCC/C=N\CS	16

**C14H18FN5O2 (±1.3 kJ/mol)**

isomer	ΔH relative to the lowest isomer listed (kJ/mol)
CC(C)/C=C/n1cc(O[C@](O)(CF)Cc2ncncn2)cn1	0
CC(C)/C=C\n1cc(O[C@](O)(CF)Cc2ncncn2)cn1	17

**C6H5N3O (±0.8 kJ/mol)**

isomer	ΔH relative to the lowest isomer listed (kJ/mol)
C#C/C(=N\O)n1ccnc1	0
C#C/C(=N/O)n1ccnc1	7

**C8H9BrO2 (±0.9 kJ/mol)**

isomer	ΔH relative to the lowest isomer listed (kJ/mol)
O=C(O)C/C=C/C=C/C=C\Br	0
O=C(O)C/C=C/C=C/C=C/Br	2
O=C(O)C/C=C/C=C\C=C/Br	7
O=C(O)C/C=C/C=C\C=C\Br	8

**C7H9F3 (±0.8 kJ/mol)**

isomer	ΔH relative to the lowest isomer listed (kJ/mol)
FC[C@H]1C[C@@H]1/C=C/C(F)F	0
FC[C@H]1C[C@@H]1/C=C\C(F)F	5
FC[C@H]1C[C@H]1/C=C/C(F)F	5
FC[C@H]1C[C@H]1/C=C\C(F)F	9

**C6H8O3S2 (±2 kJ/mol)**

isomer	ΔH relative to the lowest isomer listed (kJ/mol)
CS(=O)(=O)c1cscc1CO	0
COc1cscc1S(C)(=O)=O	47
CSc1ccc(S(C)(=O)=O)o1	64

**C10H16N2OS (±3 kJ/mol)**

isomer	ΔH relative to the lowest isomer listed (kJ/mol)
NC[C@H]1CCc2sc(CCO)nc2C1	0
C[C@]12NCC[C@H]1[C@@H]1S[C@H](C=O)C[C@@H]1N2	35
Cc1ncc(OCC[C@H](C)CS)cn1	65
Sc1ccc(CO[C@H]2CCCNC2)[nH]1	93
CC(=O)[C@](C)(c1cnns1)C(C)(C)C	112
CCc1nncc(O)c1C(C)(C)SC	126
c1ncc(OC2CCCNCCC2)s1	135
C#CN1CN[C@H]2S[C@H](O)[C@H](C(C)C)[C@H]21	247

**C11H10ClNO2 (±1 kJ/mol)**

isomer	ΔH relative to the lowest isomer listed (kJ/mol)
O=C(O)C/C=C/C=N/c1ccc(Cl)cc1	0
O=C(O)C/C=C\C=N\c1ccc(Cl)cc1	2
O=C(O)C/C=C/C=N\c1ccc(Cl)cc1	11
O=C(O)C/C=C\C=N/c1ccc(Cl)cc1	20